Calculated effects of one substituent (isolated molecules, 298.15 K, from a machine-learned potential, ±0.03 eV)

**Bond dissociation enthalpy**

substituent	molecule	product	bond dissociation enthalpy (eV)
ethynyl	C#CCOC(=O)C(O)Cc1ccccc1	C#C[CH2] + [O]C(=O)C(O)Cc1ccccc1	3.319
vinyl	C=CCOC(=O)C(O)Cc1ccccc1	[CH2]C=C + [O]C(=O)C(O)Cc1ccccc1	3.325
cyano	N#CCOC(=O)C(O)Cc1ccccc1	[CH2]C#N + [O]C(=O)C(O)Cc1ccccc1	3.403
formyl	O=CCOC(=O)C(O)Cc1ccccc1	[CH2]C=O + [O]C(=O)C(O)Cc1ccccc1	3.553
methylthio	CSCOC(=O)C(O)Cc1ccccc1	[CH2]SC + [O]C(=O)C(O)Cc1ccccc1	3.611
mercapto	O=C(OCS)C(O)Cc1ccccc1	[O]C(=O)C(O)Cc1ccccc1 + [CH2]S	3.631
acetyl	CC(=O)COC(=O)C(O)Cc1ccccc1	[CH2]C(C)=O + [O]C(=O)C(O)Cc1ccccc1	3.650
carboxy	O=C(O)COC(=O)C(O)Cc1ccccc1	[CH2]C(=O)O + [O]C(=O)C(O)Cc1ccccc1	3.676
methoxycarbonyl	COC(=O)COC(=O)C(O)Cc1ccccc1	[CH2]C(=O)OC + [O]C(=O)C(O)Cc1ccccc1	3.684
chloro	O=C(OCCl)C(O)Cc1ccccc1	[O]C(=O)C(O)Cc1ccccc1 + [CH2]Cl	3.810
carbamoyl	NC(=O)COC(=O)C(O)Cc1ccccc1	[CH2]C(N)=O + [O]C(=O)C(O)Cc1ccccc1	3.819
bromo	O=C(OCBr)C(O)Cc1ccccc1	[O]C(=O)C(O)Cc1ccccc1 + [CH2]Br	3.832
dimethylamino	CN(C)COC(=O)C(O)Cc1ccccc1	[CH2]N(C)C + [O]C(=O)C(O)Cc1ccccc1	3.838
nitro	O=C(OC[N+](=O)[O-])C(O)Cc1ccccc1	[O]C(=O)C(O)Cc1ccccc1 + [CH2][N+](=O)[O-]	3.848
acetamido	CC(=O)NCOC(=O)C(O)Cc1ccccc1	[CH2]NC(C)=O + [O]C(=O)C(O)Cc1ccccc1	3.857
methylsulfonyl	CS(=O)(=O)COC(=O)C(O)Cc1ccccc1	[CH2]S(C)(=O)=O + [O]C(=O)C(O)Cc1ccccc1	3.892
amino	NCOC(=O)C(O)Cc1ccccc1	[CH2]N + [O]C(=O)C(O)Cc1ccccc1	3.894
H	COC(=O)C(O)Cc1ccccc1	[CH3] + [O]C(=O)C(O)Cc1ccccc1	3.902
cyclopropyl	O=C(OCC1CC1)C(O)Cc1ccccc1	[O]C(=O)C(O)Cc1ccccc1 + [CH2]C1CC1	3.905
trifluoromethyl	O=C(OCC(F)(F)F)C(O)Cc1ccccc1	[O]C(=O)C(O)Cc1ccccc1 + [CH2]C(F)(F)F	3.909
methoxy	COCOC(=O)C(O)Cc1ccccc1	[CH2]OC + [O]C(=O)C(O)Cc1ccccc1	3.969
acetoxy	CC(=O)OCOC(=O)C(O)Cc1ccccc1	[CH2]OC(C)=O + [O]C(=O)C(O)Cc1ccccc1	3.972
methyl	CCOC(=O)C(O)Cc1ccccc1	[CH2]C + [O]C(=O)C(O)Cc1ccccc1	4.000
ethyl	CCCOC(=O)C(O)Cc1ccccc1	[CH2]CC + [O]C(=O)C(O)Cc1ccccc1	4.027
aminomethyl	NCCOC(=O)C(O)Cc1ccccc1	[CH2]CN + [O]C(=O)C(O)Cc1ccccc1	4.027
tert-butyl	CC(C)(C)COC(=O)C(O)Cc1ccccc1	[CH2]C(C)(C)C + [O]C(=O)C(O)Cc1ccccc1	4.042
isopropyl	CC(C)COC(=O)C(O)Cc1ccccc1	[CH2]C(C)C + [O]C(=O)C(O)Cc1ccccc1	4.042
hydroxymethyl	O=C(OCCO)C(O)Cc1ccccc1	[O]C(=O)C(O)Cc1ccccc1 + [CH2]CO	4.051
hydroxy	O=C(OCO)C(O)Cc1ccccc1	[O]C(=O)C(O)Cc1ccccc1 + [CH2]O	4.140
fluoro	O=C(OCF)C(O)Cc1ccccc1	[O]C(=O)C(O)Cc1ccccc1 + [CH2]F	4.143

substituent	molecule	product	bond dissociation enthalpy (eV)
trimethylsilyl	C[Si](C)(C)C(=O)CCC(=O)OC(F)(F)F	C[Si](C)(C)C(=O)C[CH]C(=O)OC(F)(F)F + [H]	4.066
H	O=CCCC(=O)OC(F)(F)F	O=CC[CH]C(=O)OC(F)(F)F + [H]	4.128
methylthio	CSC(=O)CCC(=O)OC(F)(F)F	CSC(=O)C[CH]C(=O)OC(F)(F)F + [H]	4.133
carboxymethyl	O=C(O)CC(=O)CCC(=O)OC(F)(F)F	O=C(O)CC(=O)C[CH]C(=O)OC(F)(F)F + [H]	4.177
acetamido	CC(=O)NC(=O)CCC(=O)OC(F)(F)F	CC(=O)NC(=O)C[CH]C(=O)OC(F)(F)F + [H]	4.201
cyano	N#CC(=O)CCC(=O)OC(F)(F)F	N#CC(=O)C[CH]C(=O)OC(F)(F)F + [H]	4.203

**Deprotonation enthalpy**

substituent	molecule	product	deprotonation enthalpy (eV)
nitro	O=C1CC([N+](=O)[O-])C(=O)N1	O=C1[CH-]C([N+](=O)[O-])C(=O)N1	14.777
cyano	N#CC1CC(=O)NC1=O	N#CC1[CH-]C(=O)NC1=O	14.957
4-nitrophenyl	O=C1CC(c2ccc([N+](=O)[O-])cc2)C(=O)N1	O=C1[CH-]C(c2ccc([N+](=O)[O-])cc2)C(=O)N1	14.988
4-cyanophenyl	N#Cc1ccc(C2CC(=O)NC2=O)cc1	N#Cc1ccc(C2[CH-]C(=O)NC2=O)cc1	15.013
fluoro	O=C1CC(F)C(=O)N1	O=C1[CH-]C(F)C(=O)N1	15.071
cyanomethyl	N#CCC1CC(=O)NC1=O	N#CCC1[CH-]C(=O)NC1=O	15.117
phenoxy	O=C1CC(Oc2ccccc2)C(=O)N1	O=C1[CH-]C(Oc2ccccc2)C(=O)N1	15.144
4-pyridyl	O=C1CC(c2ccncc2)C(=O)N1	O=C1[CH-]C(c2ccncc2)C(=O)N1	15.164
acetoxy	CC(=O)OC1CC(=O)NC1=O	CC(=O)OC1[CH-]C(=O)NC1=O	15.183
acetamido	CC(=O)NC1CC(=O)NC1=O	CC(=O)NC1[CH-]C(=O)NC1=O	15.189
4-chlorophenyl	O=C1CC(c2ccc(Cl)cc2)C(=O)N1	O=C1[CH-]C(c2ccc(Cl)cc2)C(=O)N1	15.212
mercapto	O=C1CC(S)C(=O)N1	O=C1[CH-]C(S)C(=O)N1	15.214
4-fluorophenyl	O=C1CC(c2ccc(F)cc2)C(=O)N1	O=C1[CH-]C(c2ccc(F)cc2)C(=O)N1	15.256
2-hydroxyethyl	O=C1CC(CCO)C(=O)N1	O=C1[CH-]C(CCO)C(=O)N1	15.270
difluoromethyl	O=C1CC(C(F)F)C(=O)N1	O=C1[CH-]C(C(F)F)C(=O)N1	15.276
2-thienyl	O=C1CC(c2cccs2)C(=O)N1	O=C1[CH-]C(c2cccs2)C(=O)N1	15.288
formyl	O=CC1CC(=O)NC1=O	O=CC1[CH-]C(=O)NC1=O	15.332
methoxycarbonyl	COC(=O)C1CC(=O)NC1=O	COC(=O)C1[CH-]C(=O)NC1=O	15.342
dihydroxyboryl	O=C1CC(B(O)O)C(=O)N1	O=C1[CH-]C(B(O)O)C(=O)N1	15.349
silyl	O=C1CC([SiH3])C(=O)N1	O=C1[CH-]C([SiH3])C(=O)N1	15.365
phenyl	O=C1CC(c2ccccc2)C(=O)N1	O=C1[CH-]C(c2ccccc2)C(=O)N1	15.370
ethynyl	C#CC1CC(=O)NC1=O	C#CC1[CH-]C(=O)NC1=O	15.377
4-methoxyphenyl	COc1ccc(C2CC(=O)NC2=O)cc1	COc1ccc(C2[CH-]C(=O)NC2=O)cc1	15.402
4-methylphenyl	Cc1ccc(C2CC(=O)NC2=O)cc1	Cc1ccc(C2[CH-]C(=O)NC2=O)cc1	15.404
amino	NC1CC(=O)NC1=O	NC1[CH-]C(=O)NC1=O	15.411
2-furyl	O=C1CC(c2ccco2)C(=O)N1	O=C1[CH-]C(c2ccco2)C(=O)N1	15.431
2-oxopropyl	CC(=O)CC1CC(=O)NC1=O	CC(=O)CC1[CH-]C(=O)NC1=O	15.431
aminomethyl	NCC1CC(=O)NC1=O	NCC1[CH-]C(=O)NC1=O	15.436
isopropenyl	C=C(C)C1CC(=O)NC1=O	C=C(C)C1[CH-]C(=O)NC1=O	15.436
propargyl	C#CCC1CC(=O)NC1=O	C#CCC1[CH-]C(=O)NC1=O	15.443
4-aminophenyl	Nc1ccc(C2CC(=O)NC2=O)cc1	Nc1ccc(C2[CH-]C(=O)NC2=O)cc1	15.452
cyclopropyl	O=C1CC(C2CC2)C(=O)N1	O=C1[CH-]C(C2CC2)C(=O)N1	15.477
propynyl	CC#CC1CC(=O)NC1=O	CC#CC1[CH-]C(=O)NC1=O	15.480
benzyl	O=C1CC(Cc2ccccc2)C(=O)N1	O=C1[CH-]C(Cc2ccccc2)C(=O)N1	15.485
tert-butyl	CC(C)(C)C1CC(=O)NC1=O	CC(C)(C)C1[CH-]C(=O)NC1=O	15.488
cyclobutyl	O=C1CC(C2CCC2)C(=O)N1	O=C1[CH-]C(C2CCC2)C(=O)N1	15.508
isopropyl	CC(C)C1CC(=O)NC1=O	CC(C)C1[CH-]C(=O)NC1=O	15.529
ethyl	CCC1CC(=O)NC1=O	CCC1[CH-]C(=O)NC1=O	15.564
methyl	CC1CC(=O)NC1=O	CC1[CH-]C(=O)NC1=O	15.585
H	O=C1CCC(=O)N1	O=C1[CH-]CC(=O)N1	15.613